**Electron affinities of radicals, computed (gas phase, 298.15 K, machine-learned potential, ±0.03 eV)**

radical	anion	electron affinity (eV)
[CH2]C(=O)NCC(C#N)C(=O)NCC(C)(C)C	[CH2-]C(=O)NCC(C#N)C(=O)NCC(C)(C)C	2.484
CC(=O)[N]CC(C#N)C(=O)NCC(C)(C)C	CC(=O)[N-]CC(C#N)C(=O)NCC(C)(C)C	3.627
CC(=O)NC[C](C#N)C(=O)NCC(C)(C)C	CC(=O)NC[C-](C#N)C(=O)NCC(C)(C)C	2.906
CC(=O)NCC(C#N)C(=O)[N]CC(C)(C)C	CC(=O)NCC(C#N)C(=O)[N-]CC(C)(C)C	3.679
[CH2]C(=O)NCC(C(C)=O)C(=O)NCO	[CH2-]C(=O)NCC(C(C)=O)C(=O)NCO	2.393
CC(=O)[N]CC(C(C)=O)C(=O)NCO	CC(=O)[N-]CC(C(C)=O)C(=O)NCO	3.638
CC(=O)NC[C](C(C)=O)C(=O)NCO	CC(=O)NC[C-](C(C)=O)C(=O)NCO	3.120
[CH2]C(=O)C(CNC(C)=O)C(=O)NCO	[CH2-]C(=O)C(CNC(C)=O)C(=O)NCO	2.728
CC(=O)NCC(C(C)=O)C(=O)[N]CO	CC(=O)NCC(C(C)=O)C(=O)[N-]CO	3.381
CC(=O)NCC(C(C)=O)C(=O)NC[O]	CC(=O)NCC(C(C)=O)C(=O)NC[O-]	2.709
[CH2]C(=O)NCC(C(N)=O)C(=O)NCC(C)(C)C	[CH2-]C(=O)NCC(C(N)=O)C(=O)NCC(C)(C)C	2.180
CC(=O)[N]CC(C(N)=O)C(=O)NCC(C)(C)C	CC(=O)[N-]CC(C(N)=O)C(=O)NCC(C)(C)C	3.315
CC(=O)NC[C](C(N)=O)C(=O)NCC(C)(C)C	CC(=O)NC[C-](C(N)=O)C(=O)NCC(C)(C)C	2.654
CC(=O)NCC(C([NH])=O)C(=O)NCC(C)(C)C	CC(=O)NCC(C([NH-])=O)C(=O)NCC(C)(C)C	3.563
CC(=O)NCC(C(N)=O)C(=O)[N]CC(C)(C)C	CC(=O)NCC(C(N)=O)C(=O)[N-]CC(C)(C)C	3.485
CC(=O)[N]CC(S)C(=O)NCc1ccccc1	CC(=O)[N-]CC(S)C(=O)NCc1ccccc1	3.500
CC(=O)NC[C](S)C(=O)NCc1ccccc1	CC(=O)NC[C-](S)C(=O)NCc1ccccc1	2.121
CC(=O)NCC([S])C(=O)NCc1ccccc1	CC(=O)NCC([S-])C(=O)NCc1ccccc1	2.950
CC(=O)NCC(S)C(=O)[N]Cc1ccccc1	CC(=O)NCC(S)C(=O)[N-]Cc1ccccc1	3.629
[CH2]C(=O)NCNC(=O)C(CC1CC1)C(C)(C)C	[CH2-]C(=O)NCNC(=O)C(CC1CC1)C(C)(C)C	2.100
CC(=O)[N]CNC(=O)C(CC1CC1)C(C)(C)C	CC(=O)[N-]CNC(=O)C(CC1CC1)C(C)(C)C	3.244
CC(=O)NC[N]C(=O)C(CC1CC1)C(C)(C)C	CC(=O)NC[N-]C(=O)C(CC1CC1)C(C)(C)C	3.293
CC(=O)NCNC(=O)[C](CC1CC1)C(C)(C)C	CC(=O)NCNC(=O)[C-](CC1CC1)C(C)(C)C	1.831
[CH2]C(=O)NCNC(=O)C(CC1CC1)C(N)=O	[CH2-]C(=O)NCNC(=O)C(CC1CC1)C(N)=O	2.229
CC(=O)[N]CNC(=O)C(CC1CC1)C(N)=O	CC(=O)[N-]CNC(=O)C(CC1CC1)C(N)=O	3.466
CC(=O)NC[N]C(=O)C(CC1CC1)C(N)=O	CC(=O)NC[N-]C(=O)C(CC1CC1)C(N)=O	3.691
CC(=O)NCNC(=O)[C](CC1CC1)C(N)=O	CC(=O)NCNC(=O)[C-](CC1CC1)C(N)=O	2.429
CC(=O)NCNC(=O)C(CC1CC1)C([NH])=O	CC(=O)NCNC(=O)C(CC1CC1)C([NH-])=O	3.688
[CH2]C(=O)NCNC(=O)C(CCO)N(C)C	[CH2-]C(=O)NCNC(=O)C(CCO)N(C)C	2.078
CC(=O)[N]CNC(=O)C(CCO)N(C)C	CC(=O)[N-]CNC(=O)C(CCO)N(C)C	3.305
CC(=O)NC[N]C(=O)C(CCO)N(C)C	CC(=O)NC[N-]C(=O)C(CCO)N(C)C	3.540
CC(=O)NCNC(=O)[C](CCO)N(C)C	CC(=O)NCNC(=O)[C-](CCO)N(C)C	1.689
CC(=O)NCNC(=O)C(CC[O])N(C)C	CC(=O)NCNC(=O)C(CC[O-])N(C)C	3.116
[CH2]C(=O)NCNC(=O)C(CS(C)(=O)=O)C(C)(C)C	[CH2-]C(=O)NCNC(=O)C(CS(C)(=O)=O)C(C)(C)C	2.218
CC(=O)[N]CNC(=O)C(CS(C)(=O)=O)C(C)(C)C	CC(=O)[N-]CNC(=O)C(CS(C)(=O)=O)C(C)(C)C	3.530
CC(=O)NC[N]C(=O)C(CS(C)(=O)=O)C(C)(C)C	CC(=O)NC[N-]C(=O)C(CS(C)(=O)=O)C(C)(C)C	3.646
CC(=O)NCNC(=O)C([CH]S(C)(=O)=O)C(C)(C)C	CC(=O)NCNC(=O)C([CH-]S(C)(=O)=O)C(C)(C)C	2.617
[CH2]S(=O)(=O)CC(C(=O)NCNC(C)=O)C(C)(C)C	[CH2-]S(=O)(=O)CC(C(=O)NCNC(C)=O)C(C)(C)C	2.875
[CH2]C(=O)NCNC(=O)C(S)COC(C)=O	[CH2-]C(=O)NCNC(=O)C(S)COC(C)=O	2.328
CC(=O)[N]CNC(=O)C(S)COC(C)=O	CC(=O)[N-]CNC(=O)C(S)COC(C)=O	3.580
CC(=O)NC[N]C(=O)C(S)COC(C)=O	CC(=O)NC[N-]C(=O)C(S)COC(C)=O	3.604
CC(=O)NCNC(=O)[C](S)COC(C)=O	CC(=O)NCNC(=O)[C-](S)COC(C)=O	2.357
CC(=O)NCNC(=O)C([S])COC(C)=O	CC(=O)NCNC(=O)C([S-])COC(C)=O	3.062
[CH2]C(=O)OCC(S)C(=O)NCNC(C)=O	[CH2-]C(=O)OCC(S)C(=O)NCNC(C)=O	2.652
[CH2]C(=O)OC(CC(C)(C)C)C(=O)NCBr	[CH2-]C(=O)OC(CC(C)(C)C)C(=O)NCBr	2.625
CC(=O)O[C](CC(C)(C)C)C(=O)NCBr	CC(=O)O[C-](CC(C)(C)C)C(=O)NCBr	2.157
[CH2]C(=O)OC(CC1CC1)C(=O)NC[N+](=O)[O-]	[CH2-]C(=O)OC(CC1CC1)C(=O)NC[N+](=O)[O-]	2.633
CC(=O)O[C](CC1CC1)C(=O)NC[N+](=O)[O-]	CC(=O)O[C-](CC1CC1)C(=O)NC[N+](=O)[O-]	2.007
CC(=O)OC(CC1CC1)C(=O)[N]C[N+](=O)[O-]	CC(=O)OC(CC1CC1)C(=O)[N-]C[N+](=O)[O-]	3.832
[CH2]C(=O)OC(CC=O)C(=O)NCF	[CH2-]C(=O)OC(CC=O)C(=O)NCF	2.645
CC(=O)O[C](CC=O)C(=O)NCF	CC(=O)O[C-](CC=O)C(=O)NCF	2.043
CC(=O)OC([CH]C=O)C(=O)NCF	CC(=O)OC([CH-]C=O)C(=O)NCF	2.934
CC(=O)OC(CC=O)C(=O)[N]CF	CC(=O)OC(CC=O)C(=O)[N-]CF	3.642